Calculated conformers (isolated molecules, atoms numbered as in the SMILES, hydrogens last, from a machine-learned potential, ±0.4 kJ/mol):

COC(=O)NC(=O)NCF:

| conformer | shape | relative energy (kJ/mol) |
| --- | --- | --- |
| 1 | C1-O2-C3-O4 0°; O2-C3-N5-C6 -179°; C3-N5-C6-O7 178°; N5-C6-N8-C9 173°; C6-N8-C9-F10 -87°; hydrogen bond N8-H···O4 1.92 Å | 0.0 |
| 2 | C1-O2-C3-O4 0°; O2-C3-N5-C6 -2°; C3-N5-C6-O7 -177°; N5-C6-N8-C9 -172°; C6-N8-C9-F10 88° | 18.0 |

CC(=O)Oc1ccc(C2CCC2)[nH]1:

| conformer | shape | relative energy (kJ/mol) |
| --- | --- | --- |
| 1 | C1-C2-O4-C5 -180°; C2-O4-C5-C6 179°; C7-C8-C9-C10 127°; hydrogen bond N13-H···O3 2.03 Å | 0.0 |
| 2 | C1-C2-O4-C5 -178°; C2-O4-C5-C6 -179°; C7-C8-C9-C10 0°; hydrogen bond N13-H···O3 2.04 Å | 1.8 |
| 3 | C1-C2-O4-C5 179°; C2-O4-C5-C6 -180°; C7-C8-C9-C10 54°; hydrogen bond N13-H···O3 2.04 Å | 3.3 |
| 4 | C1-C2-O4-C5 180°; C2-O4-C5-C6 0°; C7-C8-C9-C10 127° | 8.2 |
| 5 | C1-C2-O4-C5 -180°; C2-O4-C5-C6 0°; C7-C8-C9-C10 52° | 11.1 |

Nc1cc2cccc(C=O)c2[nH]1:

| conformer | shape | relative energy (kJ/mol) |
| --- | --- | --- |
| 1 | H13-N1-C2-C3 -12°; C7-C8-C9-O10 -179°; hydrogen bond N12-H···O10 2.22 Å | 0.0 |
| 2 | H13-N1-C2-C3 3°; C7-C8-C9-O10 0° | 27.3 |

O[C@@H](c1cncs1)[C@@H]1CC[C@@H]2C[C@H]2C1:

| conformer | shape | relative energy (kJ/mol) |
| --- | --- | --- |
| 1 | H15-O1-C2-C3 50°; O1-C2-C3-C4 -122°; O1-C2-C8-C9 -178° | 0.0 |
| 2 | H15-O1-C2-C3 57°; O1-C2-C3-C4 -143°; O1-C2-C8-C9 67° | 4.1 |
| 3 | H15-O1-C2-C3 -178°; O1-C2-C3-C4 -123°; O1-C2-C8-C9 -177° | 4.8 |
| 4 | H15-O1-C2-C3 -64°; O1-C2-C3-C4 -10°; O1-C2-C8-C9 62° | 5.6 |
| 5 | H15-O1-C2-C3 52°; O1-C2-C3-C4 44°; O1-C2-C8-C9 -178° | 5.7 |

O[C@@H](c1cncs1)[C@H]1CC[C@@H]2C[C@H]2C1:

| conformer | shape | relative energy (kJ/mol) |
| --- | --- | --- |
| 1 | H15-O1-C2-C3 -61°; O1-C2-C3-C4 154°; O1-C2-C8-C9 -63°; C2 on C8 equatorial; C12 on C11 equatorial; C12 on C13 equatorial | 0.0 |
| 2 | H15-O1-C2-C3 -174°; O1-C2-C3-C4 34°; O1-C2-C8-C9 169°; C2 on C8 equatorial; C12 on C11 equatorial; C12 on C13 equatorial | 4.8 |
| 3 | H15-O1-C2-C3 49°; O1-C2-C3-C4 -115°; O1-C2-C8-C9 52° | 8.8 |
| 4 | H15-O1-C2-C3 -51°; O1-C2-C3-C4 -99°; O1-C2-C8-C9 50° | 14.2 |
| 5 | H15-O1-C2-C3 57°; O1-C2-C3-C4 -150°; O1-C2-C8-C9 171° | 14.3 |

CC(C)(CC(N)=O)C(=O)O:

| conformer | shape | relative energy (kJ/mol) |
| --- | --- | --- |
| 1 | C1-C2-C4-C5 46°; C2-C4-C5-N6 83°; C4-C5-N6-H19 -8°; C1-C2-C8-O9 -133°; C2-C8-O10-H21 178°; hydrogen bond N6-H···O9 2.10 Å | 0.0 |
| 2 | C1-C2-C4-C5 -68°; C2-C4-C5-N6 -179°; C4-C5-N6-H19 16°; C1-C2-C8-O9 159°; C2-C8-O10-H21 -178° | 6.7 |
| 3 | C1-C2-C4-C5 174°; C2-C4-C5-N6 162°; C4-C5-N6-H19 171°; C1-C2-C8-O9 96°; C2-C8-O10-H21 178° | 7.1 |
| 4 | C1-C2-C4-C5 55°; C2-C4-C5-N6 79°; C4-C5-N6-H19 8°; C1-C2-C8-O9 18°; C2-C8-O10-H21 -174° | 8.2 |
| 5 | C1-C2-C4-C5 -62°; C2-C4-C5-N6 179°; C4-C5-N6-H19 6°; C1-C2-C8-O9 -122°; C2-C8-O10-H21 180° | 11.0 |